**Calculated isomers of C17H28O4P2S (isolated molecules, 298.15 K, ±0.015 eV)**

isomer	ΔH relative to the lowest isomer listed (eV)
C[C@H]1C[C@H](COc2cccs2)[C@H](C(=O)OP(C)C)[C@@H]([P@](C)CO)C1	0.099
C[C@H]1C[C@H](COc2cccs2)[C@@H](C(=O)OP(C)C)[C@H]([P@@](C)CO)C1	0.000
C[C@H]1C[C@H](COc2cccs2)[C@H](C(=O)OP(C)C)[C@@H]([P@@](C)CO)C1	0.078
C[C@H]1C[C@H](COc2cccs2)[C@H](C(=O)OP(C)C)[C@H]([P@](C)CO)C1	0.013